Distorted molecules, calculated positions (Å) and forces (eV/Å, ±0.009). Atoms in the order of the SMILES, hydrogens last

## C=CO[C@@H](Br)/C=C/CC#N

Energy above the relaxed shape: 1.428 eV

C1: at (3.671, -0.420, -0.175); force (5.898, -3.630, 4.517)
C2: at (2.600, -0.032, -0.605); force (-4.378, 7.095, -9.927)
O3: at (1.346, -0.125, -0.293); force (-2.456, -1.399, 2.608)
C4: at (0.317, 0.304, -1.099); force (0.356, 0.033, -0.427)
Br5: at (0.139, -0.868, -2.704); force (0.031, 0.037, 0.095)
C6: at (-0.980, 0.280, -0.380); force (0.066, -0.043, 0.108)
C7: at (-1.112, -0.152, 0.871); force (0.000, 0.000, 0.008)
C8: at (-2.411, -0.197, 1.624); force (-0.023, -0.005, 0.003)
C9: at (-3.540, 0.335, 0.863); force (-0.020, 0.005, -0.008)
N10: at (-4.414, 0.764, 0.240); force (0.022, -0.008, 0.013)
H11: at (4.654, -0.215, -0.566); force (-0.341, 0.122, -0.135)
H12: at (3.569, -1.038, 0.704); force (0.664, -0.322, 0.375)
H13: at (2.663, 0.700, -1.676); force (0.018, -1.882, 2.775)
H14: at (0.528, 1.275, -1.546); force (0.135, -0.018, 0.028)
H15: at (-1.830, 0.636, -0.948); force (0.033, 0.002, -0.010)
H16: at (-0.245, -0.510, 1.410); force (-0.017, -0.002, -0.008)
H17: at (-2.327, 0.368, 2.553); force (0.008, 0.005, -0.001)
H18: at (-2.641, -1.226, 1.907); force (0.002, 0.010, -0.007)

Bond to hydrogen, length, relaxed length, force on H away from its neighbour:
C1–H11 1.078 1.078 -0.239
C1–H12 1.079 1.079 0.427
C2–H13 1.299 1.082 -3.348
C4–H14 1.090 1.090 -0.001
C6–H15 1.083 1.083 -0.020
C7–H16 1.082 1.082 -0.017
C8–H17 1.091 1.091 0.002
C8–H18 1.092 1.092 -0.012

## O=C1NC(=O)[C@@H](S)[C@@H]1[SiH3]

Energy above the relaxed shape: 4.355 eV

O1: at (-0.439, 1.302, -2.404); force (2.818, -5.046, 5.369)
C2: at (0.074, 0.482, -1.333); force (-4.840, 9.279, -5.251)
N3: at (1.023, -0.382, -1.401); force (2.508, -2.491, -3.461)
C4: at (1.387, -0.964, -0.158); force (2.434, -3.480, -4.021)
O5: at (2.185, -1.951, -0.186); force (-2.773, 3.573, 1.428)
C6: at (0.552, -0.236, 0.799); force (0.706, -0.216, 2.724)
S7: at (1.785, 0.688, 1.807); force (-2.300, 3.350, -0.734)
C8: at (-0.368, 0.820, 0.058); force (0.067, -12.914, -3.952)
Si9: at (-2.171, 0.302, 0.314); force (-0.362, -3.184, -1.511)
H10: at (1.391, -0.655, -2.422); force (-0.900, 0.583, 3.345)
H11: at (0.175, -1.040, 1.452); force (-0.721, 0.662, -0.076)
H12: at (2.499, -0.269, 2.102); force (2.139, -3.057, 0.870)
H13: at (-0.348, 1.600, 0.514); force (1.147, 9.959, 4.084)
H14: at (-2.335, -1.335, -0.316); force (0.233, 2.688, 0.684)
H15: at (-3.008, 1.307, -0.392); force (-0.024, -0.324, 0.429)
H16: at (-2.374, -0.036, 1.736); force (-0.131, 0.619, 0.072)

Bond to hydrogen, length, relaxed length, force on H away from its neighbour:
N3–H10 1.119 1.006 -3.490
C6–H11 1.102 1.089 -0.281
S7–H12 1.230 1.340 3.829
C8–H13 0.904 1.090 10.682
Si9–H14 1.762 1.476 -2.764
Si9–H15 1.486 1.470 -0.409
Si9–H16 1.476 1.474 -0.054

## C[S@@](=O)/C=C\[C@H](O)S

Energy above the relaxed shape: 2.107 eV

C1: at (1.265, -0.331, 1.967); force (-5.318, 5.475, 2.915)
S2: at (0.897, 1.068, 0.903); force (1.509, -0.348, -1.657)
O3: at (1.780, 0.743, -0.371); force (-2.038, 0.311, 1.684)
C4: at (-0.931, 0.834, 0.631); force (6.618, -0.205, 0.376)
C5: at (-1.377, 0.232, -0.390); force (-3.640, -0.294, -0.645)
C6: at (-0.851, -0.698, -1.348); force (-1.501, 1.130, -1.932)
O7: at (0.191, -1.377, -0.975); force (5.774, -0.188, 0.917)
S8: at (-0.739, 0.249, -2.982); force (-0.548, -1.114, 0.117)
H9: at (2.194, -0.325, 2.211); force (5.922, 0.105, 1.297)
H10: at (0.625, -0.196, 2.894); force (0.751, -0.103, -0.899)
H11: at (0.942, -1.102, 1.509); force (-1.876, -5.575, -3.222)
H12: at (-1.368, 1.343, 1.359); force (-2.399, 2.123, 2.641)
H13: at (-2.447, 0.342, -0.322); force (-0.632, -0.311, -0.949)
H14: at (-1.613, -1.427, -1.444); force (-1.134, -0.574, -0.834)
H15: at (1.042, -0.740, -0.909); force (-2.117, -1.242, -0.050)
H16: at (-0.022, 1.167, -2.397); force (0.629, 0.810, 0.240)

Bond to hydrogen, length, relaxed length, force on H away from its neighbour:
C1–H9 0.961 1.087 6.058
C1–H10 1.135 1.089 -1.170
C1–H11 0.953 1.087 6.693
C4–H12 0.990 1.083 4.093
C5–H13 1.078 1.085 0.536
C6–H14 1.059 1.090 1.287
O7–H15 1.065 0.976 -2.437
S8–H16 1.303 1.340 1.024

## CC(C)CO[SiH2]S(C)(=O)=O

Energy above the relaxed shape: 9.882 eV

C1: at (-1.693, 0.096, 0.199); force (-11.674, -8.234, -9.772)
C2: at (-1.190, -1.167, 0.806); force (-7.609, -7.299, -2.882)
C3: at (-1.599, -1.587, 2.279); force (-0.145, 2.839, -4.115)
C4: at (0.115, -1.447, 0.532); force (7.022, -1.508, -1.675)
O5: at (0.488, -1.305, -0.981); force (-0.211, 0.011, 2.445)
Si6: at (1.926, -0.598, -1.299); force (0.133, 1.009, -1.918)
S7: at (1.822, 1.717, -0.850); force (10.810, -5.192, 6.071)
C8: at (0.539, 2.307, -1.581); force (10.164, 11.028, -7.403)
O9: at (1.785, 1.706, 0.740); force (-1.060, 0.721, -4.721)
O10: at (3.310, 2.174, -1.366); force (-5.770, -0.697, 0.933)
H11: at (-3.007, 0.200, 0.459); force (3.730, -0.512, -0.440)
H12: at (-1.347, 0.570, 0.817); force (6.606, 11.739, 10.243)
H13: at (-1.804, 0.343, -0.920); force (1.373, -0.684, 2.004)
H14: at (-1.825, -2.195, 0.115); force (1.499, 2.633, 1.589)
H15: at (-2.620, -1.586, 2.308); force (-3.072, 0.299, -0.463)
H16: at (-1.464, -2.569, 2.511); force (2.047, -2.242, 1.175)
H17: at (-1.414, -0.703, 2.764); force (1.523, 1.185, 2.821)
H18: at (0.671, -2.353, 0.925); force (-1.698, -0.010, -0.902)
H19: at (0.710, -0.793, 1.112); force (1.084, 1.965, 0.111)
H20: at (2.056, -0.622, -2.948); force (-0.004, -0.082, 2.345)
H21: at (3.117, -1.095, -0.476); force (-0.825, 0.451, -0.568)
H22: at (0.856, 2.390, -2.774); force (-0.948, -0.630, 2.920)
H23: at (0.649, 3.422, -1.316); force (-0.901, -1.224, -0.216)
H24: at (-0.250, 1.956, -1.444); force (-12.074, -5.566, 2.417)

Bond to hydrogen, length, relaxed length, force on H away from its neighbour:
C1–H11 1.344 1.089 -3.773
C1–H12 0.852 1.093 16.639
C1–H13 1.151 1.090 -2.227
C2–H14 1.392 1.094 -3.417
C3–H15 1.021 1.088 3.058
C3–H16 1.018 1.090 2.702
C3–H17 1.025 1.091 2.631
C4–H18 1.133 1.092 -1.138
C4–H19 1.057 1.093 1.886
Si6–H20 1.654 1.467 -2.337
Si6–H21 1.531 1.470 -1.094
C8–H22 1.237 1.088 -3.101
C8–H23 1.151 1.088 -1.321
C8–H24 0.874 1.087 13.509

## COCC[C@@](O)(C#N)c1ccc(C)cc1

Energy above the relaxed shape: 0.290 eV

C1: at (-2.641, 2.331, 0.476); force (-0.015, 0.013, 0.004)
O2: at (-1.650, 2.253, -0.529); force (0.002, 0.007, 0.003)
C3: at (-0.342, 2.294, 0.020); force (-0.012, -0.014, 0.022)
C4: at (0.661, 2.048, -1.085); force (0.017, -0.005, 0.010)
C5: at (0.473, 0.678, -1.771); force (-0.026, -0.011, -0.024)
O6: at (-0.714, 0.656, -2.530); force (0.015, 0.005, -0.023)
C7: at (1.589, 0.503, -2.728); force (-0.007, -0.003, 0.012)
N8: at (2.501, 0.395, -3.430); force (-0.007, 0.002, 0.003)
C9: at (0.528, -0.446, -0.740); force (-0.109, -0.224, 0.196)
C10: at (-0.613, -1.174, -0.426); force (-0.766, -1.193, 0.901)
C11: at (-0.643, -2.191, 0.588); force (5.771, 3.625, -1.512)
C12: at (0.602, -2.414, 1.268); force (-1.639, -0.317, -0.291)
C13: at (0.656, -3.484, 2.322); force (0.151, -0.016, 0.056)
C14: at (1.745, -1.683, 0.938); force (-0.310, 0.028, -0.135)
C15: at (1.711, -0.712, -0.053); force (0.064, -0.012, 0.028)
H16: at (-2.564, 1.484, 1.162); force (-0.002, -0.004, 0.000)
H17: at (-3.608, 2.315, -0.017); force (0.008, -0.008, -0.003)
H18: at (-2.542, 3.259, 1.044); force (0.006, -0.002, -0.005)
H19: at (-0.164, 3.273, 0.477); force (0.001, 0.004, -0.004)
H20: at (-0.249, 1.530, 0.800); force (0.004, 0.010, -0.017)
H21: at (0.579, 2.820, -1.851); force (-0.007, 0.003, -0.007)
H22: at (1.663, 2.100, -0.660); force (0.000, -0.001, 0.001)
H23: at (-1.364, 1.160, -2.022); force (-0.005, 0.000, 0.010)
H24: at (-1.527, -0.991, -0.972); force (0.015, 0.125, -0.108)
H25: at (-1.467, -2.708, 0.802); force (-3.103, -1.938, 0.798)
H26: at (-0.341, -3.728, 2.682); force (0.009, -0.007, 0.010)
H27: at (1.100, -4.397, 1.923); force (-0.003, -0.004, 0.013)
H28: at (1.261, -3.168, 3.170); force (0.005, -0.024, 0.034)
H29: at (2.673, -1.880, 1.461); force (-0.034, -0.027, 0.016)
H30: at (2.616, -0.171, -0.302); force (-0.020, -0.013, 0.004)

Bond to hydrogen, length, relaxed length, force on H away from its neighbour:
C1–H16 1.093 1.093 0.003
C1–H17 1.086 1.086 -0.006
C1–H18 1.093 1.093 -0.004
C3–H19 1.095 1.095 0.002
C3–H20 1.096 1.096 -0.019
C4–H21 1.091 1.091 0.008
C4–H22 1.090 1.090 0.000
O6–H23 0.967 0.967 0.009
C10–H24 1.080 1.080 0.063
C11–H25 0.996 1.083 3.744
C13–H26 1.088 1.088 -0.003
C13–H27 1.091 1.091 -0.003
C13–H28 1.089 1.089 0.022
C14–H29 1.083 1.083 -0.016
C15–H30 1.083 1.083 -0.024

## CP(C)[C@@H]1C[C@H]1C=O

Energy above the relaxed shape: 1.013 eV

C1: at (1.908, 1.536, 0.464); force (0.195, -0.313, -2.659)
P2: at (0.183, 1.342, -0.183); force (0.683, 0.466, -0.275)
C3: at (-0.763, 1.672, 1.330); force (0.901, 0.583, 1.242)
C4: at (0.141, -0.440, -0.193); force (-0.144, -1.745, -0.172)
C5: at (0.380, -1.187, -1.553); force (0.240, -2.734, 5.489)
C6: at (-0.986, -1.085, -1.001); force (1.136, -0.017, 0.256)
C7: at (-1.592, -2.259, -0.483); force (1.979, -4.528, 3.399)
O8: at (-1.021, -3.168, 0.214); force (-0.718, 2.856, -1.953)
H9: at (2.060, 1.001, 1.348); force (0.242, -1.166, 1.333)
H10: at (2.077, 2.559, 0.699); force (0.309, 0.966, -0.113)
H11: at (2.629, 1.174, -0.358); force (-0.994, 0.664, 1.349)
H12: at (-0.333, 1.075, 2.199); force (-0.930, 0.553, -0.972)
H13: at (-1.817, 1.502, 1.117); force (0.012, -0.191, 0.385)
H14: at (-0.631, 2.756, 1.592); force (-0.203, -0.884, -0.238)
H15: at (0.350, -1.003, 0.769); force (-0.055, 0.544, -1.378)
H16: at (0.642, -0.619, -2.302); force (1.110, 2.811, -3.856)
H17: at (0.912, -2.137, -1.421); force (-0.452, 0.371, -0.198)
H18: at (-1.611, -0.471, -1.544); force (-1.361, 1.375, -0.856)
H19: at (-2.603, -2.499, -0.602); force (-1.950, 0.388, -0.785)

Bond to hydrogen, length, relaxed length, force on H away from its neighbour:
C1–H9 1.044 1.091 1.761
C1–H10 1.063 1.090 0.954
C1–H11 1.152 1.090 -1.794
C3–H12 1.139 1.091 -1.383
C3–H13 1.089 1.090 -0.057
C3–H14 1.123 1.089 -0.933
C4–H15 1.134 1.086 -1.449
C5–H16 0.976 1.080 4.894
C5–H17 1.097 1.080 -0.564
C6–H18 1.031 1.081 2.095
C7–H19 1.046 1.103 1.885